# Conformers (computed, gas phase, atoms numbered as in the SMILES, hydrogens last, ±0.4 kJ/mol)

## N#C[C@](N)(S)Cc1ccc(C(F)(F)F)cc1

| conformer | shape | ΔE (kJ/mol) |
| --- | --- | --- |
| 1 | C2-C3-N4-H17 59°; C2-C3-S5-H19 177°; C2-C3-C6-C7 -66°; C3-C6-C7-C8 86°; C9-C10-C11-F12 147° | 0.00 |
| 2 | C2-C3-N4-H17 -59°; C2-C3-S5-H19 -61°; C2-C3-C6-C7 62°; C3-C6-C7-C8 -81°; C9-C10-C11-F12 -28° | 2.00 |
| 3 | C2-C3-N4-H17 -56°; C2-C3-S5-H19 48°; C2-C3-C6-C7 -179°; C3-C6-C7-C8 -93°; C9-C10-C11-F12 -149° | 3.03 |
| 4 | C2-C3-N4-H17 55°; C2-C3-S5-H19 45°; C2-C3-C6-C7 -67°; C3-C6-C7-C8 -92°; C9-C10-C11-F12 -152° | 3.11 |
| 5 | C2-C3-N4-H17 -61°; C2-C3-S5-H19 -179°; C2-C3-C6-C7 -179°; C3-C6-C7-C8 -95°; C9-C10-C11-F12 -32° | 4.07 |

## N#C[C@](N)([SiH3])CC(=O)O

| conformer | shape | ΔE (kJ/mol) |
| --- | --- | --- |
| 1 | C2-C3-N4-H10 59°; C2-C3-C6-C7 -62°; C3-C6-C7-O8 -11°; C6-C7-O9-H17 179°; hydrogen bond N4-H···O8 2.20 Å | 0.00 |
| 2 | C2-C3-N4-H10 -64°; C2-C3-C6-C7 67°; C3-C6-C7-O8 26°; C6-C7-O9-H17 -178° | 3.11 |
| 3 | C2-C3-N4-H10 -52°; C2-C3-C6-C7 -178°; C3-C6-C7-O8 1°; C6-C7-O9-H17 -179°; hydrogen bond N4-H···O8 2.28 Å | 8.94 |
| 4 | C2-C3-N4-H10 -176°; C2-C3-C6-C7 -65°; C3-C6-C7-O8 -7°; C6-C7-O9-H17 180°; hydrogen bond N4-H···O8 2.26 Å | 9.07 |
| 5 | C2-C3-N4-H10 48°; C2-C3-C6-C7 176°; C3-C6-C7-O8 -140°; C6-C7-O9-H17 -7°; hydrogen bond O9-H···N4 1.83 Å | 10.23 |

## N#C[C@](N)([SiH3])C[C@H]1CO1

| conformer | shape | ΔE (kJ/mol) |
| --- | --- | --- |
| 1 | C2-C3-N4-H10 73°; C2-C3-C6-C7 -55°; C3-C6-C7-C8 -142°; hydrogen bond N4-H···O9 2.21 Å | 0.00 |
| 2 | C2-C3-N4-H10 -53°; C2-C3-C6-C7 58°; C3-C6-C7-C8 97° | 6.21 |
| 3 | C2-C3-N4-H10 -61°; C2-C3-C6-C7 -63°; C3-C6-C7-C8 89° | 7.13 |
| 4 | C2-C3-N4-H10 64°; C2-C3-C6-C7 -63°; C3-C6-C7-C8 -147° | 7.43 |
| 5 | C2-C3-N4-H10 -158°; C2-C3-C6-C7 -180°; C3-C6-C7-C8 -141° | 10.87 |

## N#C[C@](N)([SiH3])CN

| conformer | shape | ΔE (kJ/mol) |
| --- | --- | --- |
| 1 | C2-C3-N4-H8 -49°; C2-C3-C6-N7 -62°; C3-C6-N7-H15 -163° | 0.00 |
| 2 | C2-C3-N4-H8 -62°; C2-C3-C6-N7 65°; C3-C6-N7-H15 -71° | 2.41 |
| 3 | C2-C3-N4-H8 -68°; C2-C3-C6-N7 167°; C3-C6-N7-H15 -176° | 3.05 |
| 4 | C2-C3-N4-H8 -60°; C2-C3-C6-N7 -62°; C3-C6-N7-H15 56° | 5.78 |
| 5 | C2-C3-N4-H8 -57°; C2-C3-C6-N7 54°; C3-C6-N7-H15 64° | 7.79 |

## N#C[C@](N)([SiH3])CS

| conformer | shape | ΔE (kJ/mol) |
| --- | --- | --- |
| 1 | C2-C3-N4-H8 -53°; C2-C3-C6-S7 -64°; C3-C6-S7-H15 68° | 0.00 |
| 2 | C2-C3-N4-H8 -61°; C2-C3-C6-S7 65°; C3-C6-S7-H15 -62° | 4.59 |
| 3 | C2-C3-N4-H8 -59°; C2-C3-C6-S7 -66°; C3-C6-S7-H15 -85° | 5.95 |
| 4 | C2-C3-N4-H8 50°; C2-C3-C6-S7 170°; C3-C6-S7-H15 52° | 7.59 |
| 5 | C2-C3-N4-H8 -54°; C2-C3-C6-S7 68°; C3-C6-S7-H15 -63° | 13.79 |

## N#C[C@](N)([SiH3])C[SiH3]

| conformer | shape | ΔE (kJ/mol) |
| --- | --- | --- |
| 1 | C2-C3-N4-H8 -59°; C2-C3-C6-Si7 -160° | 0.00 |
| 2 | C2-C3-N4-H8 65°; C2-C3-C6-Si7 -58° | 0.06 |
| 3 | C2-C3-N4-H8 -52°; C2-C3-C6-Si7 59° | 0.08 |
| 4 | C2-C3-N4-H8 61°; C2-C3-C6-Si7 -59° | 6.78 |
| 5 | C2-C3-N4-H8 -61°; C2-C3-C6-Si7 57° | 8.96 |